# Geometry (computed, isolated molecules, Å, at the energy minimum)

## C[S@](=O)/C=C/c1cccc(-c2ccc(Cl)cc2)c1, C15H13ClOS

Rotational constants (GHz): 0.654, 0.122, 0.106

31
C15H13ClOS
H 0.43 0.52 -0.43
H -1.13 1.16 -2.06
C -0.22 0.18 0.37
C 2.28 1.64 1.26
S 3.64 2.54 1.95
C -1.87 -0.75 2.39
H 2.25 1.58 0.18
C 1.34 1.16 2.08
C -1.51 0.19 -2.35
C -0.72 -0.04 2.71
C 4.91 1.39 1.42
H 5.86 1.79 1.77
H -2.39 -2.80 -1.04
C -2.56 -2.27 -3.10
H -2.95 -3.23 -3.41
H -2.51 -1.11 3.18
H -0.46 0.15 3.74
C 0.13 0.43 1.70
C -1.82 -0.04 -3.69
H 4.71 0.42 1.87
O 3.54 2.42 3.43
C -2.19 -1.00 1.07
H 1.50 1.32 3.14
H -1.68 0.72 -4.43
C -2.34 -1.28 -4.05
H 4.91 1.33 0.33
C -1.37 -0.53 0.04
C -2.24 -2.02 -1.78
C -1.71 -0.79 -1.38
Cl -2.73 -1.58 -5.71
H -3.10 -1.53 0.82

## C[S@](=O)/C=C/c1cccc(Br)c1, C9H9BrOS

Rotational constants (GHz): 1.249, 0.216, 0.190

21
C9H9BrOS
H 1.72 0.79 -0.24
H 0.58 2.62 2.59
H 0.07 -0.50 2.01
S 2.09 0.79 2.48
C -1.82 -1.86 -1.45
C 1.01 1.95 3.33
H -0.81 -0.07 -4.12
C 0.82 0.07 1.47
H 1.63 2.50 4.03
C -0.96 -1.37 -0.49
C -1.79 -1.41 -2.76
C -0.03 -0.38 -0.83
H 0.74 0.83 -2.42
H 0.24 1.40 3.87
O 2.96 1.59 1.59
C -0.85 -0.43 -3.11
H -1.00 -1.76 0.52
C 0.02 0.07 -2.15
H -2.47 -1.81 -3.50
C 0.90 0.19 0.15
Br -3.07 -3.19 -0.97

## C[S@](=O)/C=C\c1cccc(C(N)=O)c1, C10H11NO2S

Rotational constants (GHz): 0.927, 0.455, 0.326

25
C10H11NO2S
C 1.48 1.38 0.29
H 1.55 2.71 -2.83
C 0.18 0.88 0.27
H 2.98 2.44 -0.80
H 1.22 -0.39 2.20
H -3.17 -1.31 -0.35
C -0.11 1.65 -1.99
H -2.68 -3.39 0.79
C -2.17 -0.90 -0.36
H -2.74 0.84 -1.36
H -0.24 0.43 1.16
C 1.17 2.19 -1.96
C -0.60 0.97 -0.88
H 2.58 0.09 3.15
C 2.37 1.20 1.48
O -0.67 -1.70 1.73
O 3.39 1.85 1.62
H -1.14 -4.26 0.51
C -1.80 -3.46 0.16
C -1.92 0.31 -0.89
N 1.97 0.26 2.38
C 1.97 2.04 -0.83
H -2.07 -3.64 -0.88
S -0.86 -1.94 0.27
H -0.72 1.75 -2.88